# Reaction thermochemistry, calculated (gas phase, 298.15 K, from a machine-learned potential, ±3 kJ/mol)

reaction: type | ΔH (kJ/mol)
- CCCNCC(=O)NC + O -> CCCNCC(=O)O + CN: reverse of the condensation of the acid with methylamine | 31.9
- CCC(Cl)NCC(=O)O + Cl -> CCCNCC(=O)O + ClCl: reverse of the chlorination of a saturated carbon | 152.2
- CCC + CNCC(=O)O -> CCCNCC(=O)O + C: reverse of the exchange of groups with methane | -19.7
- CCCNC + O=C=O -> CCCNCC(=O)O: reverse of the loss of carbon dioxide | 21.9
- CCCNC + COC(C)=O -> CCCNCC(=O)OC + C: reverse of the exchange of groups with methane | -16.0
- CCCNCC(=O)O + CO -> CCCNCC(=O)OC + O: reverse of the hydrolysis of the C(=O)-O bond | -19.7
- CCC(Cl)NCC(=O)OC + Cl -> CCCNCC(=O)OC + ClCl: reverse of the chlorination of a saturated carbon | 153.6
- CCCNCC(=O)OCCl + Cl -> CCCNCC(=O)OC + ClCl: reverse of the chlorination of a saturated carbon | 115.6
- CC + CCNCC(C)=O -> CCCNCC(C)=O + C: reverse of the exchange of groups with methane | -9.5
- CCCNCC(C)(O)OC -> CCCNCC(C)=O + CO: reverse of the addition of methanol to the carbonyl group | 41.0
- CCCNCC(C)=NO + O -> CCCNCC(C)=O + NO: reverse of the oxime formation | 44.8
- CCCNCC(C)O -> CCCNCC(C)=O + [H][H]: reverse of the hydrogenation of the C=O bond | 67.8
- CC(F)(F)F + CCCNC -> CCCNCC(F)(F)F + C: reverse of the exchange of groups with methane | -8.5
- CCC(Cl)NCC(F)(F)F + Cl -> CCCNCC(F)(F)F + ClCl: reverse of the chlorination of a saturated carbon | 150.1
- CCC + CNCC(F)(F)F -> CCCNCC(F)(F)F + C: reverse of the exchange of groups with methane | -19.2
- CC(Cl)CNCC(F)(F)F + Cl -> CCCNCC(F)(F)F + ClCl: reverse of the chlorination of a saturated carbon | 133.7
- CCC(Cl)NCC(N)=O + Cl -> CCCNCC(N)=O + ClCl: reverse of the chlorination of a saturated carbon | 148.2
- CC(Cl)CNCC(N)=O + Cl -> CCCNCC(N)=O + ClCl: reverse of the chlorination of a saturated carbon | 135.9
- CCCNCC + NC=O -> CCCNCC(N)=O + C: reverse of the exchange of groups with methane | -43.3
- CC + CCNCC(N)=O -> CCCNCC(N)=O + C: reverse of the exchange of groups with methane | -10.7
- ClCCCNCC1CC1 + Cl -> CCCNCC1CC1 + ClCl: reverse of the chlorination of a saturated carbon | 123.9
- CCCNC(Cl)C1CC1 + Cl -> CCCNCC1CC1 + ClCl: reverse of the chlorination of a saturated carbon | 153.1
- CCCNCC(C)C -> CCCNCC1CC1 + [H][H]: reverse of the opening of the three-membered ring with hydrogen | 156.8
- CC1CC1 + CCCNC -> CCCNCC1CC1 + C: reverse of the exchange of groups with methane | -20.6